# Calculated conformers (gas phase, atoms numbered as in the SMILES, hydrogens last, ±0.004 eV)

## CP(C)[C@@H]1C(=O)NC(=O)[C@H]1C(=O)O

| conformer | shape | relative energy (eV) |
| --- | --- | --- |
| 1 | C1-P2-C4-C5 -74°; C8-C10-C11-O12 141°; C10-C11-O13-H23 12°; hydrogen bond O13-H···O9 1.88 Å | 0.000 |
| 2 | C1-P2-C4-C5 166°; C8-C10-C11-O12 142°; C10-C11-O13-H23 12°; hydrogen bond O13-H···O9 1.88 Å | 0.074 |
| 3 | C1-P2-C4-C5 -173°; C8-C10-C11-O12 -131°; C10-C11-O13-H23 180° | 0.092 |
| 4 | C1-P2-C4-C5 168°; C8-C10-C11-O12 91°; C10-C11-O13-H23 177° | 0.130 |
| 5 | C1-P2-C4-C5 66°; C8-C10-C11-O12 -131°; C10-C11-O13-H23 180° | 0.161 |

## CC(=O)OCC(=O)Nc1cccc(C(N)=O)c1

| conformer | shape | relative energy (eV) |
| --- | --- | --- |
| 1 | C1-C2-O4-C5 175°; C2-O4-C5-C6 88°; O4-C5-C6-O7 109°; C5-C6-N8-C9 177°; C6-N8-C9-C10 -173°; hydrogen bond N8-H···O3 1.99 Å | 0.000 |
| 2 | C1-C2-O4-C5 173°; C2-O4-C5-C6 89°; O4-C5-C6-O7 113°; C5-C6-N8-C9 179°; C6-N8-C9-C10 173°; hydrogen bond N8-H···O3 1.98 Å | 0.003 |
| 3 | C1-C2-O4-C5 180°; C2-O4-C5-C6 -180°; O4-C5-C6-O7 -180°; C5-C6-N8-C9 180°; C6-N8-C9-C10 1° | 0.011 |
| 4 | C1-C2-O4-C5 180°; C2-O4-C5-C6 90°; O4-C5-C6-O7 -171°; C5-C6-N8-C9 180°; C6-N8-C9-C10 3° | 0.038 |
| 5 | C1-C2-O4-C5 174°; C2-O4-C5-C6 88°; O4-C5-C6-O7 113°; C5-C6-N8-C9 178°; C6-N8-C9-C10 0°; hydrogen bond N8-H···O3 1.97 Å | 0.043 |

## OB(O)[C@@H]1CCC[C@@H]2CCCO[C@@H]2C1

| conformer | shape | relative energy (eV) |
| --- | --- | --- |
| 1 | H15-O1-B2-O3 176°; O1-B2-O3-H16 -2°; O1-B2-C4-C5 86°; C7 on C8 axial; C14 on C13 equatorial; hydrogen bond O1-H···O12 1.80 Å | 0.000 |
| 2 | H15-O1-B2-O3 179°; O1-B2-O3-H16 177°; O1-B2-C4-C5 -93°; C7 on C8 axial; C14 on C13 equatorial; hydrogen bond O3-H···O12 1.80 Å | 0.113 |
| 3 | H15-O1-B2-O3 -1°; O1-B2-O3-H16 -180°; O1-B2-C4-C5 43°; C7 on C8 equatorial; C14 on C13 axial | 0.215 |
| 4 | H15-O1-B2-O3 -180°; O1-B2-O3-H16 -1°; O1-B2-C4-C5 -161°; C7 on C8 axial; C14 on C13 equatorial | 0.300 |
| 5 | H15-O1-B2-O3 0°; O1-B2-O3-H16 -1°; O1-B2-C4-C5 111°; C7 on C8 equatorial; C14 on C13 axial | 0.333 |

## OC[C@@H]1CCC=C[C@@H]1Oc1ccccc1

| conformer | shape | relative energy (eV) |
| --- | --- | --- |
| 1 | H16-O1-C2-C3 54°; O1-C2-C3-C4 49°; C7-C8-O9-C10 71°; C8-O9-C10-C11 10° | 0.000 |
| 2 | H16-O1-C2-C3 -55°; O1-C2-C3-C4 -161°; C7-C8-O9-C10 76°; C8-O9-C10-C11 0° | 0.014 |
| 3 | H16-O1-C2-C3 -63°; O1-C2-C3-C4 -164°; C7-C8-O9-C10 151°; C8-O9-C10-C11 -173° | 0.052 |
| 4 | H16-O1-C2-C3 -177°; O1-C2-C3-C4 -177°; C7-C8-O9-C10 93°; C8-O9-C10-C11 54° | 0.065 |
| 5 | H16-O1-C2-C3 -168°; O1-C2-C3-C4 -178°; C7-C8-O9-C10 69°; C8-O9-C10-C11 -136° | 0.075 |

## OC[C@@H]1CCC=C[C@H]1Oc1ccccc1

| conformer | shape | relative energy (eV) |
| --- | --- | --- |
| 1 | H16-O1-C2-C3 -43°; O1-C2-C3-C4 -168°; C7-C8-O9-C10 -76°; C8-O9-C10-C11 -1° | 0.000 |
| 2 | H16-O1-C2-C3 -173°; O1-C2-C3-C4 -170°; C7-C8-O9-C10 -156°; C8-O9-C10-C11 -3° | 0.041 |
| 3 | H16-O1-C2-C3 -70°; O1-C2-C3-C4 61°; C7-C8-O9-C10 -80°; C8-O9-C10-C11 -177° | 0.046 |
| 4 | H16-O1-C2-C3 69°; O1-C2-C3-C4 -169°; C7-C8-O9-C10 -161°; C8-O9-C10-C11 8° | 0.059 |

## CC(C)c1cc(CN)nc(S(C)(=O)=O)c1

| conformer | shape | relative energy (eV) |
| --- | --- | --- |
| 1 | C1-C2-C4-C5 -114°; C5-C6-C7-N8 126°; C6-C7-N8-H26 -62°; N9-C10-S11-C12 -51° | 0.000 |
| 2 | C1-C2-C4-C5 64°; C5-C6-C7-N8 130°; C6-C7-N8-H26 -63°; N9-C10-S11-C12 -50° | 0.009 |
| 3 | C1-C2-C4-C5 -119°; C5-C6-C7-N8 162°; C6-C7-N8-H26 -62°; N9-C10-S11-C12 51° | 0.016 |
| 4 | C1-C2-C4-C5 -122°; C5-C6-C7-N8 -170°; C6-C7-N8-H26 -58°; N9-C10-S11-C12 51° | 0.020 |
| 5 | C1-C2-C4-C5 66°; C5-C6-C7-N8 137°; C6-C7-N8-H26 -62°; N9-C10-S11-C12 49° | 0.024 |